## Bond lengths and angles, computed (isolated molecules, atoms numbered as in the SMILES, hydrogens last)

### C=C/C(=C/C)C1CC1

bond	length (Å)
C1=C2	1.338
C2-C3	1.465
C3=C4	1.347
C4-C5	1.494
C3-C6	1.491
C6-C7	1.504
C7-C8	1.499
C8-C6	1.507

angle	value (degrees)
C1-C2-C3	125.8
C2-C3-C4	118.4
C2-C3-C6	118.3
C4-C3-C6	123.3
C3-C4-C5	127.5
C3-C6-C7	121.0
C3-C6-C8	119.6
C7-C6-C8	59.7
C6-C7-C8	60.2
C7-C8-C6	60.0

### C=C/C(=C\C)C1CC1

bond	length (Å)
C1=C2	1.339
C2-C3	1.464
C3=C4	1.346
C4-C5	1.496
C3-C6	1.491
C6-C7	1.499
C7-C8	1.504
C8-C6	1.507

angle	value (degrees)
C1-C2-C3	124.6
C2-C3-C4	122.7
C2-C3-C6	116.5
C4-C3-C6	120.8
C3-C4-C5	127.9
C3-C6-C7	121.9
C3-C6-C8	119.7
C7-C6-C8	60.0
C6-C7-C8	60.2
C7-C8-C6	59.7

### O=C1C[C@H](F)CCN1Cc1ccccc1

bond	length (Å)
O1=C2	1.223
C2-C3	1.517
C3-C4	1.508
C4-F5	1.398
C4-C6	1.509
C6-C7	1.515
C7-N8	1.456
N8-C9	1.456
C9-C10	1.507
C10:C11	1.397
C11:C12	1.388
C12:C13	1.393
C13:C14	1.388
C14:C15	1.393
N8-C2	1.358
C15:C10	1.391

angle	value (degrees)
O1-C2-C3	119.5
O1-C2-N8	122.5
C3-C2-N8	117.9
C2-C3-C4	115.8
C3-C4-F5	108.9
C3-C4-C6	110.3
F5-C4-C6	108.2
C4-C6-C7	109.7
C6-C7-N8	112.5
C7-N8-C9	115.7
C7-N8-C2	125.4
C9-N8-C2	118.9
N8-C9-C10	111.8
C9-C10-C11	119.5